Calculated heats of reaction (isolated molecules, 298.15 K, from a machine-learned potential, ±0.02 eV)

reaction	type	ΔH (eV)	Gibbs energy of reaction (eV)
OCC=CCO + O = OCCC(O)CO	addition of water to the C=C bond	-0.633	-0.073
OCC=CCO + BrBr = OCC(Br)C(Br)CO	addition of bromine to the C=C bond	-1.342	-0.794